Reaction enthalpies from bond strengths (computed, isolated molecules, 298.15 K, bond dissociation enthalpies in kcal/mol, ±0.6 kcal/mol)

COc1cccc(C(=O)NCSC)c1 + ammonia, N → CSCNN + COc1cccc(C=O)c1
Broken: N-C in COc1cccc(C(=O)NCSC)c1 96.7, N-H in ammonia, N 107.2
Formed: N-N in CSCNN 66.4, C-H in COc1cccc(C=O)c1 91.2
ΔH = 203.9 - 157.6 = 46.3 kcal/mol

CC(=O)OCOCOCc1cccs1 + hydrogen fluoride, F → CC(=O)F + OCOCOCc1cccs1
Broken: C-O in CC(=O)OCOCOCc1cccs1 98.6, F-H in hydrogen fluoride, F 136.3
Formed: C-F in CC(=O)F 121.7, O-H in OCOCOCc1cccs1 106.1
ΔH = 234.9 - 227.8 = 7.1 kcal/mol